Bond strengths of Nc1ncc(O)cn1 (calculated, isolated molecules, 298.15 K, from a machine-learned potential, ±0.5 kcal/mol)

| bond | radicals formed | bond dissociation enthalpy (kcal/mol) |
| --- | --- | --- |
| C-N | [NH2] + Oc1cn[c]nc1 | 110.0 |
| C-O | Nc1nc[c]cn1 + [OH] | 110.2 |
| N-H | [NH]c1ncc(O)cn1 + [H] | 99.8 |
| C-H | Nc1n[c]c(O)cn1 + [H] | 105.5 |
| O-H | Nc1ncc([O])cn1 + [H] | 81.9 |